Proton affinities, calculated (isolated molecules, 298.15 K, ±0.5 kcal/mol):

CC(=O)C=C(O)OC(C)=O:

ion formed: atom | proton affinity (kcal/mol)
CC(=O)OC(O)=CC(C)=[OH+]: O | 213.1

NCCOC(=O)NC[N+](=O)[O-]:

[NH3+]CCOC(=O)NC[N+](=O)[O-]: N | 226.1

N#CC1CC1C=CC(=O)O:

N#CC1CC1C=CC(O)=[OH+]: O | 197.3
[NH+]#CC1CC1C=CC(=O)O: N | 196.4

C#CCNC(=O)C(N)C1CC1:

C#CCNC(=O)C([NH3+])C1CC1: N | 224.7
C#CCNC(=[OH+])C(N)C1CC1: O | 222.6

CSC(=O)CC(=O)S(C)(=O)=O:

CSC(=[OH+])CC(=O)S(C)(=O)=O: O | 205.6
C[SH+]C(=O)CC(=O)S(C)(=O)=O: S | 190.6